# Heats of reaction (computed, isolated molecules, 298.15 K, ±0.8 kcal/mol)

reaction: type | reaction enthalpy (kcal/mol)
CSc1cccc(CS(C)(=O)=O)c1 + chlorine, ClCl -> CSc1cc(Cl)cc(CS(C)(=O)=O)c1 + hydrogen chloride, Cl: chlorination of the aromatic ring | -29.0
CSc1cccc(CS(C)(=O)=O)c1 + hydrogen peroxide, OO -> CS(=O)c1cccc(CS(C)(=O)=O)c1 + water, O: oxidation of the sulfur atom with hydrogen peroxide | -50.2
CSc1cccc(CS(C)(=O)=O)c1 + chlorine, ClCl -> CSc1ccc(Cl)c(CS(C)(=O)=O)c1 + hydrogen chloride, Cl: chlorination of the aromatic ring | -29.3
CSc1cccc(CS(C)(=O)=O)c1 + nitric acid, O[N+](=O)[O-] -> CSc1cccc(CS(C)(=O)=O)c1[N+](=O)[O-] + water, O: nitration of the aromatic ring with nitric acid | -24.0
CSc1cccc(CS(C)(=O)=O)c1 + chlorine, ClCl -> CSc1cccc(CS(=O)(=O)CCl)c1 + hydrogen chloride, Cl: chlorination of a saturated carbon | -23.4
CSc1cccc(CS(C)(=O)=O)c1 + nitric acid, O[N+](=O)[O-] -> CSc1cc(CS(C)(=O)=O)ccc1[N+](=O)[O-] + water, O: nitration of the aromatic ring with nitric acid | -23.4
CSc1cccc(CS(C)(=O)=O)c1 + methane, C -> dimethyl sulfone, CS(C)(=O)=O + CSc1cccc(C)c1: exchange of groups with methane | 5.3
CSc1cccc(CS(C)(=O)=O)c1 + chlorine, ClCl -> CS(=O)(=O)Cc1cccc(SCCl)c1 + hydrogen chloride, Cl: chlorination of a saturated carbon | -26.6